Geometry and vibrations, calculated (isolated molecules, Å, at the energy minimum):

O=C(O[C@]12CCCC[C@@H]1COCCC2)c1ccccc1, C17H22O3

Frequencies (harmonic, cm-1): 26, 31, 71, 76, 103, 132, 160, 168, 173, 229, 259, 280, 301, 318, 320, 347, 380, 403, 411, 444, 446, 461, 507, 516, 530, 581, 605, 624, 677, 699, 720, 735, 804, 818, 824, 863, 865, 867, 877, 892, 900, 916, 958, 958, 978, 991, 1001, 1009, 1014, 1018, 1046, 1047, 1075, 1095, 1097, 1106, 1131, 1139, 1143, 1148, 1174, 1177, 1181, 1193, 1196, 1219, 1256, 1275, 1286, 1299, 1310, 1317, 1324, 1335, 1346, 1353, 1372, 1379, 1380, 1388, 1391, 1398, 1408, 1415, 1421, 1478, 1484, 1488, 1490, 1494, 1494, 1506, 1511, 1519, 1528, 1632, 1651, 1766, 2997, 3016, 3018, 3025, 3031, 3035, 3037, 3051, 3055, 3071, 3076, 3080, 3081, 3086, 3102, 3118, 3122, 3183, 3195, 3204, 3214, 3216
Zero-point energy: 9.929 eV
Entropy at 298.15 K (vibrations below 60 cm^-1 counted as 60): 548.5 J/(mol K)
Rotational constants (GHz): 0.521, 0.243, 0.220

42
C17H22O3
H -1.223 -0.893 4.318
C -0.564 -0.999 3.457
C -0.130 -1.602 -1.940
C -0.135 -3.218 -3.728
H -0.854 -1.627 1.410
H -2.674 0.220 1.016
C -1.766 0.312 1.606
H 1.296 -0.596 1.854
O -2.106 -0.494 -1.214
H -1.882 -2.172 -3.017
C -0.818 -2.325 -2.914
H 2.990 -2.807 -2.478
H -0.001 -1.931 3.576
C 1.592 2.026 0.595
C -1.259 2.139 -0.058
C -0.224 2.772 -0.981
C 1.127 0.331 2.410
H 2.093 0.674 2.784
C -1.387 -1.057 2.170
H 2.434 2.368 1.201
C 1.925 -2.672 -2.599
C -0.692 0.954 0.721
O 0.311 0.110 3.545
C 1.244 -1.777 -1.782
H 1.770 -4.087 -4.205
H -1.589 2.873 0.683
H 1.976 1.262 -0.084
H 0.053 2.056 -1.759
C 0.537 1.414 1.515
H -1.968 1.011 2.421
H -0.669 -3.777 -4.483
H -0.663 3.632 -1.488
H 1.771 -1.215 -1.026
H 0.755 3.998 0.483
H -2.137 1.820 -0.616
C 1.237 -3.392 -3.571
H 0.180 2.197 2.192
C -0.915 -0.656 -1.096
O -0.136 -0.029 -0.210
H -2.295 -1.622 2.386
H 1.775 3.588 -0.886
C 1.020 3.190 -0.207

CC(C)c1cncc(OC(F)(F)F)c1, C9H10F3NO

Frequencies (harmonic, cm-1): 22, 36, 58, 87, 128, 168, 234, 254, 261, 302, 323, 340, 350, 456, 476, 490, 531, 572, 602, 631, 646, 705, 726, 757, 872, 909, 921, 934, 938, 971, 977, 991, 1044, 1095, 1142, 1146, 1195, 1210, 1212, 1253, 1260, 1284, 1309, 1333, 1351, 1380, 1405, 1424, 1467, 1490, 1493, 1499, 1511, 1517, 1623, 1645, 3034, 3035, 3041, 3107, 3113, 3120, 3122, 3164, 3192, 3199
Zero-point energy: 4.965 eV
Entropy at 298.15 K (vibrations below 60 cm^-1 counted as 60): 475.1 J/(mol K)
Rotational constants (GHz): 1.214, 0.406, 0.347

24
C9H10F3NO
H 2.228 -2.844 -0.320
H 1.577 -1.497 -1.251
H 0.771 0.772 -0.849
C 1.381 -2.166 -0.412
H 3.298 -1.287 1.357
H 0.493 -2.751 -0.649
O -1.231 2.470 -1.074
C 1.190 -1.370 0.878
C -1.167 1.384 -0.196
C -2.216 1.169 0.686
H 2.335 -0.042 2.163
C 0.003 -0.446 0.774
F -2.946 1.720 -2.282
F -0.953 1.308 -2.956
H -3.089 1.807 0.659
C 2.460 -0.601 1.236
H 2.720 0.106 0.447
C -0.042 0.585 -0.162
N -2.184 0.191 1.588
C -1.099 -0.588 1.615
H 0.977 -2.074 1.687
H -1.103 -1.375 2.359
F -1.700 3.328 -2.993
C -1.704 2.201 -2.307